Computed proton affinities of CON1CC1CC(C)=O (gas phase, 298.15 K, ±0.5 kcal/mol)

ion formed: atom; proton affinity (kcal/mol)
CO[NH+]1CC1CC(C)=O: N; 222.1